Deprotonation enthalpies of NC(=S)CC(=O)O (calculated, gas phase, 298.15 K, from a machine-learned potential, ±0.019 eV)

{"ion_formed": "NC(=S)CC(=O)[O-]", "atom": "O", "deprotonation_enthalpy_ev": 14.129}
{"ion_formed": "[NH-]C(=S)CC(=O)O", "atom": "N", "deprotonation_enthalpy_ev": 14.270}
{"ion_formed": "NC(=S)[CH-]C(=O)O", "atom": "C", "deprotonation_enthalpy_ev": 14.373}